Heats of reaction, computed (gas phase, 298.15 K, from a machine-learned potential, ±3 kJ/mol)

| reaction | ΔH (kJ/mol) | ΔG (kJ/mol) |
| --- | --- | --- |
| O=C(O)c1c(F)coc1Cl + hydrogen chloride (Cl) = O=C(O)c1cocc1F + chlorine (ClCl) | 104.0 | 101.6 |
| COC(=O)c1cocc1F + water (O) = O=C(O)c1cocc1F + methanol (CO) | 21.8 | 16.6 |
| O=C(O)c1coc([N+](=O)[O-])c1F + water (O) = O=C(O)c1cocc1F + nitric acid (O[N+](=O)[O-]) | 87.3 | 82.2 |
| O=C(O)c1c(F)coc1[N+](=O)[O-] + water (O) = O=C(O)c1cocc1F + nitric acid (O[N+](=O)[O-]) | 75.6 | 67.4 |
| O=C(O)c1coc(Cl)c1F + hydrogen chloride (Cl) = O=C(O)c1cocc1F + chlorine (ClCl) | 103.2 | 101.6 |
| Cc1cocc1F + formic acid (O=CO) = O=C(O)c1cocc1F + methane (C) | -28.8 | -19.3 |
| Fc1ccoc1 + carbon dioxide (O=C=O) = O=C(O)c1cocc1F | 28.0 | 71.8 |
| CNC(=O)c1cocc1F + water (O) = O=C(O)c1cocc1F + methylamine (CN) | 37.8 | 35.6 |
| ethane (CC) + O=CN1CCNCC1 = CC(=O)N1CCNCC1 + methane (C) | -26.6 | -23.2 |
| CC(=O)N1CCNCC1Cl + hydrogen chloride (Cl) = CC(=O)N1CCNCC1 + chlorine (ClCl) | 140.6 | 137.3 |
| O=C(CCl)N1CCNCC1 + hydrogen chloride (Cl) = CC(=O)N1CCNCC1 + chlorine (ClCl) | 105.7 | 102.7 |